# Electron affinities of radicals, calculated (gas phase, 298.15 K, ±0.5 kcal/mol)

radical	anion	electron affinity (kcal/mol)
[O]C(=O)CC(=O)C(=O)O	O=C([O-])CC(=O)C(=O)O	98.2
O=C(O)[CH]C(=O)C(=O)O	O=C(O)[CH-]C(=O)C(=O)O	78.4
O=C([S])C(=O)S	O=C([S-])C(=O)S	80.3
O=C([S])C(=O)[N+](=O)[O-]	O=C([S-])C(=O)[N+](=O)[O-]	95.4
O=C([SiH3])C(=O)[CH]c1ccccc1	O=C([SiH3])C(=O)[CH-]c1ccccc1	65.9
[O]B(O)C(=O)C=O	O=CC(=O)B([O-])O	80.4